Calculated positions (Å), a relaxed molecule. Atoms in the order of the SMILES, hydrogens last

atom x y z
C1 -0.26 -3.01 2.80
C2 0.12 -2.82 1.67
C3 0.53 -2.53 0.30
C4 -0.44 -1.60 -0.41
C5 -1.79 -2.25 -0.66
O6 -2.00 -3.38 -1.02
N7 -2.76 -1.28 -0.44
C8 -2.26 -0.08 0.04
O9 -2.92 0.91 0.22
C10 -0.78 -0.29 0.32
C11 0.09 0.88 -0.03
C12 -0.11 1.60 -1.20
C13 0.73 2.65 -1.55
C14 1.80 2.98 -0.71
C15 2.67 4.06 -1.06
N16 3.38 4.93 -1.35
C17 2.01 2.26 0.47
C18 1.16 1.22 0.80
H19 -0.58 -3.21 3.80
H20 0.59 -3.46 -0.26
H21 1.53 -2.08 0.31
H22 -0.03 -1.36 -1.40
H23 -3.74 -1.44 -0.61
H24 -0.72 -0.47 1.40
H25 -0.95 1.36 -1.85
H26 0.57 3.21 -2.45
H27 2.84 2.53 1.11
H28 1.32 0.67 1.72

SMILES: C#CC[C@H]1C(=O)NC(=O)[C@@H]1c1ccc(C#N)cc1